**Bond dissociation enthalpies, computed (gas phase, 298.15 K, some bonds left out, ±0.02 eV)**

**C=Cn1nnnc1F**

| bond | radicals formed | bond dissociation enthalpy (eV) |
| --- | --- | --- |
| C-N | [CH]=C + FC1=NN=N[N]1 | 4.550 |
| C-F | C=Cn1[c]nnn1 + [F] | 5.593 |
| C-H | [CH]=Cn1nnnc1F + [H] | 4.951 |

**CC#CC1CCC(C(=O)CC2CCCCC2C(N)=O)CC1**

| bond | radicals formed | bond dissociation enthalpy (eV) |
| --- | --- | --- |
| C-C | [CH3] + [C]#CC1CCC(C(=O)CC2CCCCC2C(N)=O)CC1 | 5.452 |
| C-C | [C]#CC + NC(=O)C1CCCCC1CC(=O)C1CC[CH]CC1 | 5.379 |
| C-C | CC#CC1CC[CH]CC1 + NC(=O)C1CCCCC1C[C]=O | 3.622 |
| C-C | CC#CC1CCC([C]=O)CC1 + [CH2]C1CCCCC1C(N)=O | 3.699 |
| C-C | [CH2]C(=O)C1CCC(C#CC)CC1 + NC(=O)C1[CH]CCCC1 | 3.704 |
| C-C | CC#CC1CCC(C(=O)CC2[CH]CCCC2)CC1 + N[C]=O | 3.826 |
| C-N | CC#CC1CCC(C(=O)CC2CCCCC2[C]=O)CC1 + [NH2] | 4.313 |
| C-H | [CH2]C#CC1CCC(C(=O)CC2CCCCC2C(N)=O)CC1 + [H] | 3.960 |
| C-H | CC#C[C]1CCC(C(=O)CC2CCCCC2C(N)=O)CC1 + [H] | 3.804 |
| C-H | CC#CC1[CH]CC(C(=O)CC2CCCCC2C(N)=O)CC1 + [H] | 4.362 |
| C-H | CC#CC1C[CH]C(C(=O)CC2CCCCC2C(N)=O)CC1 + [H] | 4.353 |
| C-H | CC#CC1CCC(C(=O)[CH]C2CCCCC2C(N)=O)CC1 + [H] | 4.031 |
| C-H | CC#CC1CCC(C(=O)C[C]2CCCCC2C(N)=O)CC1 + [H] | 4.167 |
| C-H | CC#CC1CCC(C(=O)CC2[CH]CCCC2C(N)=O)CC1 + [H] | 4.348 |
| C-H | CC#CC1CCC(C(=O)CC2C[CH]CCC2C(N)=O)CC1 + [H] | 4.295 |
| C-H | CC#CC1CCC(C(=O)CC2CC[CH]CC2C(N)=O)CC1 + [H] | 4.315 |
| C-H | CC#CC1CCC(C(=O)CC2CCC[CH]C2C(N)=O)CC1 + [H] | 4.294 |
| C-H | CC#CC1CCC(C(=O)CC2CCCC[C]2C(N)=O)CC1 + [H] | 4.166 |
| N-H | CC#CC1CCC(C(=O)CC2CCCCC2C([NH])=O)CC1 + [H] | 4.938 |

**CC#Cc1cc(Cl)ccn1**

| bond | radicals formed | bond dissociation enthalpy (eV) |
| --- | --- | --- |
| C-C | [CH3] + [C]#Cc1cc(Cl)ccn1 | 5.511 |
| C-C | [C]#CC + Clc1c[c]ncc1 | 5.785 |
| C-Cl | CC#Cc1c[c]ccn1 + [Cl] | 4.165 |
| C-H | [CH2]C#Cc1cc(Cl)ccn1 + [H] | 3.859 |
| C-H | CC#Cc1[c]c(Cl)ccn1 + [H] | 5.005 |
| C-H | CC#Cc1cc(Cl)[c]cn1 + [H] | 5.003 |
| C-H | CC#Cc1cc(Cl)c[c]n1 + [H] | 4.656 |

**CC#Cc1nncc(B(O)O)c1COC(F)(F)F**

| bond | radicals formed | bond dissociation enthalpy (eV) |
| --- | --- | --- |
| C-C | [CH3] + [C]#Cc1nncc(B(O)O)c1COC(F)(F)F | 5.544 |
| C-C | [C]#CC + OB(O)c1cnn[c]c1COC(F)(F)F | 5.851 |
| C-B | CC#Cc1nnc[c]c1COC(F)(F)F + O[B]O | 4.991 |
| B-O | CC#Cc1nncc([B]O)c1COC(F)(F)F + [OH] | 6.361 |
| C-C | CC#Cc1[c]c(B(O)O)cnn1 + [CH2]OC(F)(F)F | 4.373 |
| C-O | [CH2]c1c(B(O)O)cnnc1C#CC + [O]C(F)(F)F | 3.629 |
| C-O | CC#Cc1nncc(B(O)O)c1C[O] + F[C](F)F | 4.544 |
| C-F | CC#Cc1nncc(B(O)O)c1CO[C](F)F + [F] | 5.623 |
| C-H | [CH2]C#Cc1nncc(B(O)O)c1COC(F)(F)F + [H] | 3.875 |
| C-H | CC#Cc1nn[c]c(B(O)O)c1COC(F)(F)F + [H] | 4.646 |
| O-H | CC#Cc1nncc(B([O])O)c1COC(F)(F)F + [H] | 4.993 |
| C-H | CC#Cc1nncc(B(O)O)c1[CH]OC(F)(F)F + [H] | 3.828 |

**CC#Cn1c(SC)cnc1C=NO**

| bond | radicals formed | bond dissociation enthalpy (eV) |
| --- | --- | --- |
| C-C | [CH3] + [C]#Cn1c(SC)cnc1C=NO | 5.232 |
| C-N | [C]#CC + CSC1=CN=C(C=NO)[N]1 | 4.250 |
| C-S | CC#Cn1[c]cnc1C=NO + C[S] | 4.140 |
| C-S | CC#Cn1c([S])cnc1C=NO + [CH3] | 2.608 |
| C-C | CC#Cn1[c]ncc1SC + [CH]=NO | 5.049 |
| N-O | CC#Cn1c(SC)cnc1C=[N] + [OH] | 2.701 |
| C-H | [CH2]C#Cn1c(SC)cnc1C=NO + [H] | 3.913 |
| C-H | [CH2]Sc1cnc(C=NO)n1C#CC + [H] | 4.144 |
| C-H | CC#Cn1c(SC)[c]nc1C=NO + [H] | 5.134 |
| C-H | CC#Cn1c(SC)cnc1[C]=NO + [H] | 4.562 |
| O-H | CC#Cn1c(SC)cnc1C=N[O] + [H] | 3.637 |

**CC(=C(S)CCO)C1CO1**

| bond | radicals formed | bond dissociation enthalpy (eV) |
| --- | --- | --- |
| C-C | [CH3] + OCCC(S)=[C]C1CO1 | 4.243 |
| C-S | CC(=[C]CCO)C1CO1 + [SH] | 3.657 |
| C-C | CC(=[C]S)C1CO1 + [CH2]CO | 4.104 |
| C-C | [CH2]C(S)=C(C)C1CO1 + [CH2]O | 3.149 |
| C-O | [CH2]CC(S)=C(C)C1CO1 + [OH] | 4.115 |
| C-C | C[C]=C(S)CCO + [CH]1CO1 | 4.460 |
| C-H | [CH2]C(=C(S)CCO)C1CO1 + [H] | 3.661 |
| S-H | CC(=C([S])CCO)C1CO1 + [H] | 3.406 |
| C-H | CC(=C(S)[CH]CO)C1CO1 + [H] | 3.840 |
| O-H | CC(=C(S)CC[O])C1CO1 + [H] | 4.572 |
| C-H | CC([C]1CO1)=C(S)CCO + [H] | 3.919 |
| C-H | CC(=C(S)CCO)C1[CH]O1 + [H] | 4.464 |